# Computed enthalpies of homolysis of COC1CCCCCC1C(F)(F)F (isolated molecules, 298.15 K, machine-learned potential, ±2 kJ/mol)

bond	radicals formed	enthalpy of homolysis (kJ/mol)
C-O	methoxy radical (C[O]) + FC(F)(F)C1[CH]CCCCC1	349.3
C-O	methyl radical ([CH3]) + [O]C1CCCCCC1C(F)(F)F	350.3
C-H	CO[C]1CCCCCC1C(F)(F)F + hydrogen atom ([H])	386.3
C-H	[CH2]OC1CCCCCC1C(F)(F)F + hydrogen atom ([H])	400.3
C-H	COC1CCCCC[C]1C(F)(F)F + hydrogen atom ([H])	406.0
C-C	COC1[CH]CCCCC1 + F[C](F)F	407.3
C-H	COC1C[CH]CCCC1C(F)(F)F + hydrogen atom ([H])	407.9
C-H	COC1[CH]CCCCC1C(F)(F)F + hydrogen atom ([H])	408.3
C-H	COC1CCC[CH]CC1C(F)(F)F + hydrogen atom ([H])	408.3
C-H	COC1CCCC[CH]C1C(F)(F)F + hydrogen atom ([H])	409.5
C-H	COC1CC[CH]CCC1C(F)(F)F + hydrogen atom ([H])	409.9
C-F	COC1CCCCCC1[C](F)F + fluorine atom ([F])	535.1